## Geometry, computed (gas phase, Å, at the energy minimum)

### C[C@H](CBr)Cc1ccccc1, C10H13Br

Rotational constants (GHz): 1.414, 0.448, 0.368

24
C10H13Br
H -0.398 1.480 1.478
H 0.613 -0.758 1.733
H 0.105 1.137 -2.068
H 1.347 -1.162 -0.557
C 0.148 1.024 0.650
C -2.707 -1.105 -0.672
C 1.172 0.046 1.239
H 1.441 1.143 3.078
C 2.051 0.731 2.275
H 2.676 -1.378 0.606
C -1.839 -0.451 0.194
H -3.239 -1.461 -2.723
H 2.763 0.031 2.712
H -3.494 -1.731 -0.276
C -0.687 0.512 -1.676
C -2.565 -0.952 -2.048
C 1.982 -0.666 0.171
C -1.554 -0.141 -2.548
H -1.958 -0.570 1.264
H -1.437 -0.014 -3.615
H 0.682 1.826 0.136
Br 3.100 0.545 -0.881
H 2.614 1.547 1.823
C -0.817 0.365 -0.296

### C[C@H](CC#N)C(N)=O, C5H8N2O

Rotational constants (GHz): 4.502, 1.131, 1.043

16
C5H8N2O
H 1.954 -0.468 -0.873
C 0.080 0.230 -0.030
H 0.412 1.266 0.068
N 0.277 0.261 2.393
H -1.759 -0.826 -0.429
C -1.416 0.204 -0.343
H -1.616 0.717 -1.282
C 0.329 -0.507 1.276
C 0.734 0.231 -2.411
N 0.588 0.800 -3.408
H 0.575 -1.489 -1.227
H 0.068 1.239 2.352
O 0.533 -1.705 1.314
C 0.896 -0.453 -1.130
H -1.989 0.692 0.444
H 0.335 -0.192 3.287

### C[C@H](CC(=O)O)C(=O)OO, C5H8O5

Rotational constants (GHz): 2.043, 0.895, 0.725

18
C5H8O5
C -0.442 -0.130 -1.180
H -0.551 -1.314 0.611
C -1.726 0.604 -0.915
O -2.238 0.734 0.166
O 0.897 1.553 0.686
H -0.647 -0.935 -1.886
O 0.449 0.071 2.299
C 1.439 -1.488 -0.206
H 2.182 -0.859 -0.697
H -3.065 1.568 -1.785
C 0.528 0.451 1.016
H 0.247 0.558 -1.672
O 0.884 1.133 3.166
O -2.256 1.108 -2.044
H 1.203 -2.321 -0.866
C 0.172 -0.685 0.093
H 1.052 1.836 2.504
H 1.871 -1.886 0.709

### C[C@H](CC(=O)O)C(C)(C)C, C8H16O2

Rotational constants (GHz): 2.302, 0.724, 0.689

26
C8H16O2
H 0.642 -1.996 -4.121
H 0.425 -1.871 -0.748
H -0.399 1.865 2.564
O -0.214 -0.070 -3.304
C -1.787 -0.407 -0.432
C -0.360 0.139 -0.440
H 1.819 1.663 1.787
H 2.293 0.664 0.424
H -2.500 0.326 -0.063
C 0.548 -0.864 -1.149
C -0.827 1.472 1.641
H -0.360 1.052 -1.041
H 1.375 2.148 0.150
H 0.747 -0.363 2.839
C 0.309 -0.920 -2.633
C 1.492 1.292 0.815
H 1.142 -1.361 1.446
C 0.393 -0.685 1.858
H -0.529 -1.247 2.009
H 1.604 -0.613 -1.032
H -1.754 0.962 1.898
H -2.090 -0.671 -1.444
O 0.795 -2.062 -3.169
H -1.069 2.318 0.995
C 0.171 0.533 0.961
H -1.866 -1.302 0.187

### C[C@H](CC(=O)O)N(C)C, C6H13NO2

Rotational constants (GHz): 2.510, 1.097, 0.920

22
C6H13NO2
C 1.844 1.809 -0.098
H -0.898 -0.529 2.468
C 0.140 -0.026 -0.710
C 1.604 0.359 -0.493
H -2.523 -0.521 -0.169
H 0.490 -1.455 -2.281
H 2.045 -0.271 0.284
H 0.621 -1.011 1.718
H -1.000 -1.751 -1.391
H -2.565 0.603 1.196
N -0.635 0.185 0.531
C -0.439 -0.854 1.536
H -0.283 0.677 -1.431
C 0.036 -1.432 -1.291
H 0.561 -2.156 -0.668
C -2.054 0.371 0.264
H 0.232 1.652 0.871
O 0.937 2.337 0.730
H -2.190 1.206 -0.421
H 2.174 0.181 -1.402
H -0.890 -1.809 1.245
O 2.794 2.435 -0.486

### C[C@H](CC(=O)O)OP(=O)(O)O, C4H9O6P

Rotational constants (GHz): 1.583, 0.669, 0.539

20
C4H9O6P
C 0.613 0.305 0.367
C -0.462 0.640 1.378
O 0.197 -0.918 -0.273
H 2.304 1.024 1.483
O -2.044 1.009 -0.424
H -1.182 0.323 -1.846
O -0.545 -0.045 -2.485
H -3.548 1.385 1.218
H -0.168 1.502 1.979
C 1.968 0.103 1.007
H 1.913 -0.683 1.759
O -2.726 1.191 1.687
P 0.464 -1.048 -1.835
O 1.849 -0.885 -2.251
C -1.794 0.952 0.758
H 0.670 1.099 -0.382
H -0.598 -0.194 2.067
H 2.687 -0.185 0.245
O -0.148 -2.474 -2.126
H 0.552 -3.100 -2.327